# Vibrations (computed, isolated molecules, harmonic)

## CO[C@@H]1C[C@@H]2NC[C@H]3NCC[C@H]3[C@]2(C(C)C)N1, C13H25N3O

Frequencies (harmonic, cm-1): 52, 74, 90, 127, 129, 153, 176, 193, 226, 232, 238, 254, 273, 289, 304, 332, 364, 384, 405, 433, 446, 473, 499, 554, 578, 620, 656, 720, 767, 783, 799, 818, 842, 851, 869, 876, 902, 927, 936, 947, 962, 973, 987, 990, 1012, 1025, 1035, 1064, 1076, 1092, 1114, 1117, 1134, 1138, 1155, 1162, 1181, 1182, 1189, 1209, 1228, 1235, 1244, 1250, 1277, 1290, 1305, 1307, 1323, 1326, 1342, 1347, 1357, 1365, 1370, 1382, 1391, 1395, 1404, 1410, 1424, 1448, 1467, 1470, 1490, 1491, 1493, 1496, 1502, 1513, 1516, 1518, 1525, 1529, 1548, 2985, 2993, 3007, 3020, 3029, 3034, 3044, 3051, 3066, 3068, 3077, 3080, 3087, 3089, 3100, 3101, 3110, 3114, 3119, 3140, 3140, 3141, 3506, 3533, 3561
Zero-point energy: 241.0 kcal/mol
Entropy at 298.15 K (vibrations below 60 cm^-1 counted as 60): 524.9 J/(mol K)
Rotational constants (GHz): 0.640, 0.431, 0.335

## CNc1ccccc1CC[C@@H]1CC[C@@H](S)[C@@H]2CC[C@@H]12, C17H25NS

Frequencies (harmonic, cm-1): 27, 35, 63, 79, 103, 121, 150, 165, 173, 203, 216, 227, 239, 245, 258, 286, 324, 345, 373, 414, 434, 442, 452, 477, 483, 524, 530, 548, 579, 612, 622, 734, 744, 753, 763, 790, 808, 830, 847, 866, 892, 909, 914, 922, 947, 956, 966, 984, 994, 1007, 1018, 1044, 1065, 1067, 1088, 1097, 1110, 1128, 1138, 1144, 1154, 1174, 1177, 1182, 1192, 1200, 1211, 1223, 1234, 1247, 1254, 1258, 1266, 1290, 1293, 1302, 1307, 1320, 1329, 1340, 1354, 1365, 1368, 1383, 1396, 1408, 1424, 1465, 1471, 1484, 1486, 1490, 1491, 1494, 1499, 1506, 1513, 1533, 1554, 1635, 1655, 2691, 2974, 2994, 2998, 3000, 3001, 3010, 3017, 3023, 3040, 3056, 3059, 3062, 3069, 3075, 3079, 3085, 3124, 3135, 3136, 3165, 3183, 3202, 3210, 3615
Zero-point energy: 243.3 kcal/mol
Entropy at 298.15 K (vibrations below 60 cm^-1 counted as 60): 572.6 J/(mol K)
Rotational constants (GHz): 0.617, 0.192, 0.180

## O=C(CC(F)(F)F)c1ncncn1, C6H4F3N3O

Frequencies (harmonic, cm-1): 29, 40, 52, 110, 157, 195, 287, 328, 346, 397, 424, 508, 532, 543, 592, 646, 698, 726, 793, 841, 883, 952, 979, 1008, 1045, 1063, 1151, 1164, 1182, 1195, 1275, 1284, 1305, 1352, 1372, 1424, 1464, 1466, 1589, 1603, 1786, 3103, 3172, 3200, 3202
Zero-point energy: 67.8 kcal/mol
Entropy at 298.15 K (vibrations below 60 cm^-1 counted as 60): 437.4 J/(mol K)
Rotational constants (GHz): 1.615, 0.521, 0.459

## NNc1csc(/N=C/[C@@]2(OC(F)(F)F)CCSN2)n1, C8H10F3N5OS2

Frequencies (harmonic, cm-1): 14, 32, 46, 48, 63, 79, 117, 139, 144, 182, 213, 244, 249, 272, 307, 327, 360, 368, 383, 442, 451, 484, 520, 537, 552, 567, 603, 633, 648, 676, 680, 696, 716, 717, 723, 736, 817, 852, 864, 896, 908, 922, 930, 966, 998, 1011, 1027, 1077, 1112, 1152, 1170, 1183, 1222, 1226, 1232, 1254, 1275, 1289, 1301, 1324, 1337, 1348, 1369, 1451, 1465, 1475, 1486, 1522, 1590, 1682, 1693, 3061, 3065, 3113, 3125, 3139, 3270, 3447, 3494, 3565, 3604
Zero-point energy: 127.6 kcal/mol
Entropy at 298.15 K (vibrations below 60 cm^-1 counted as 60): 576.6 J/(mol K)
Rotational constants (GHz): 0.507, 0.160, 0.140

## CC(=N)OCP(C)C, C5H12NOP

Frequencies (harmonic, cm-1): 40, 65, 123, 126, 164, 194, 196, 226, 263, 270, 350, 452, 570, 590, 684, 729, 773, 777, 840, 862, 896, 941, 950, 970, 991, 1072, 1074, 1116, 1258, 1310, 1314, 1331, 1388, 1432, 1465, 1472, 1473, 1483, 1483, 1486, 1492, 1710, 3035, 3037, 3050, 3057, 3099, 3126, 3126, 3129, 3130, 3132, 3156, 3531
Zero-point energy: 105.8 kcal/mol
Entropy at 298.15 K (vibrations below 60 cm^-1 counted as 60): 427.1 J/(mol K)
Rotational constants (GHz): 3.147, 0.877, 0.843

## N#Cc1ccc([C@@H](O)[C@@H](O)CC(F)F)cc1, C11H11F2NO2

Frequencies (harmonic, cm-1): 35, 40, 42, 87, 105, 132, 137, 172, 228, 245, 274, 306, 356, 386, 408, 420, 456, 463, 478, 508, 531, 554, 562, 585, 652, 704, 731, 767, 837, 858, 870, 884, 923, 979, 983, 999, 1040, 1088, 1117, 1121, 1128, 1142, 1161, 1196, 1218, 1227, 1236, 1252, 1274, 1302, 1322, 1338, 1357, 1391, 1404, 1428, 1437, 1447, 1458, 1474, 1550, 1613, 1663, 2281, 2996, 3012, 3069, 3093, 3130, 3177, 3204, 3210, 3224, 3803, 3832
Zero-point energy: 130.3 kcal/mol
Entropy at 298.15 K (vibrations below 60 cm^-1 counted as 60): 513.1 J/(mol K)
Rotational constants (GHz): 0.901, 0.255, 0.225